## Enthalpies of isomers of C10H18O3Si, computed (gas phase, 298.15 K, machine-learned potential, ±1 kJ/mol)

isomer: relative enthalpy (kJ/mol)
C=C[C@H](OC/C=C/C(=O)O)[Si](C)(C)C: 0.0
C=C[C@H](OC/C=C\C(=O)O)[Si](C)(C)C: 6.6